# Computed geometry of CSCO[SiH2][N+](=O)[O-], C2H7NO3SSi (isolated molecules, Å, at the energy minimum)

Rotational constants (GHz): 2.829, 0.781, 0.651

15
CSCO[SiH2][N+](=O)[O-]
H 0.36 0.85 3.38
H 1.12 1.24 1.83
Si -0.44 -1.15 -1.55
S -1.29 1.27 1.75
O -1.11 -0.45 -0.27
N 1.39 -0.95 -1.46
H 0.43 -0.38 2.11
O 2.01 -1.60 -2.30
H -0.19 1.40 -0.35
H -0.75 -0.51 -2.84
O 1.91 -0.21 -0.63
C -1.11 0.95 0.01
H -0.68 -2.59 -1.50
H -1.97 1.42 -0.48
C 0.32 0.69 2.31